**Electron affinities of radicals (computed, gas phase, 298.15 K, ±0.5 kcal/mol)**

| radical | anion | electron affinity (kcal/mol) |
| --- | --- | --- |
| [CH2]C(=O)Nc1ccc(Br)c(S)c1 | [CH2-]C(=O)Nc1ccc(Br)c(S)c1 | 51.2 |
| CC(=O)[N]c1ccc(Br)c(S)c1 | CC(=O)[N-]c1ccc(Br)c(S)c1 | 70.0 |
| CC(=O)Nc1ccc(Br)c([S])c1 | CC(=O)Nc1ccc(Br)c([S-])c1 | 65.7 |